Electron affinities of radicals (calculated, isolated molecules, 298.15 K, ±2 kJ/mol)

| radical | anion | electron affinity (kJ/mol) |
| --- | --- | --- |
| [NH]NC1OCNC1C=O | [NH-]NC1OCNC1C=O | 81 |
| N[N]C1OCNC1C=O | N[N-]C1OCNC1C=O | 109 |
| NNC1OC[N]C1C=O | NNC1OC[N-]C1C=O | 159 |
| NNC1OCN[C]1C=O | NNC1OCN[C-]1C=O | 147 |